Calculated acidities (isolated molecules, 298.15 K, ±2 kJ/mol)

**Nc1ccc(Br)o1**

| ion formed | atom | deprotonation enthalpy (kJ/mol) |
| --- | --- | --- |
| [NH-]c1ccc(Br)o1 | N | 1491 |

**Nc1ccc(P(=O)(O)O)o1**

| ion formed | atom | deprotonation enthalpy (kJ/mol) |
| --- | --- | --- |
| Nc1ccc(P(=O)([O-])O)o1 | O | 1375 |
| [NH-]c1ccc(P(=O)(O)O)o1 | N | 1446 |

**O=C(O)Cc1ccc(F)o1**

| ion formed | atom | deprotonation enthalpy (kJ/mol) |
| --- | --- | --- |
| O=C([O-])Cc1ccc(F)o1 | O | 1411 |
| O=C(O)[CH-]c1ccc(F)o1 | C | 1455 |

**O=C(O)c1ccc(-c2ccccc2)o1**

| ion formed | atom | deprotonation enthalpy (kJ/mol) |
| --- | --- | --- |
| O=C([O-])c1ccc(-c2ccccc2)o1 | O | 1410 |

**O=C(O)c1ccc(Br)o1**

| ion formed | atom | deprotonation enthalpy (kJ/mol) |
| --- | --- | --- |
| O=C([O-])c1ccc(Br)o1 | O | 1401 |

**O=C(O)c1ccc(Cl)o1**

| ion formed | atom | deprotonation enthalpy (kJ/mol) |
| --- | --- | --- |
| O=C([O-])c1ccc(Cl)o1 | O | 1402 |

**O=C(O)c1ccc(N[N+](=O)[O-])o1**

| ion formed | atom | deprotonation enthalpy (kJ/mol) |
| --- | --- | --- |
| O=C(O)c1ccc([N-][N+](=O)[O-])o1 | N | 1326 |
| O=C([O-])c1ccc(N[N+](=O)[O-])o1 | O | 1386 |